Calculated geometry (gas phase, Å, at the energy minimum)

CC(=O)O[C@@H](N)Cc1ccc(F)cc1, C10H12FNO2

Rotational constants (GHz): 1.266, 0.383, 0.331

26
C10H12FNO2
N 0.895 2.301 0.343
O -2.551 0.890 1.895
H -1.021 -1.570 -0.184
C -0.393 1.731 0.525
H 2.698 -0.537 -3.271
C -0.203 -1.334 -0.851
H -1.093 2.494 0.854
H -0.797 -1.489 2.862
H -0.998 1.873 -1.497
O -0.327 0.729 1.591
H 1.570 1.594 0.086
C -0.909 1.081 -0.754
C -0.016 -0.015 -1.266
H -2.215 -0.852 3.736
H 1.184 1.279 -2.484
H 1.215 2.756 1.186
C -1.264 -0.599 3.280
H -1.908 0.697 -0.554
C 0.635 -2.353 -1.286
F 2.484 -3.011 -2.576
C -1.484 0.414 2.195
C 1.033 0.264 -2.143
C 1.886 -0.741 -2.589
H 0.496 -3.378 -0.975
C 1.669 -2.032 -2.148
H -0.586 -0.192 4.027

CC(=O)O[C@@H](S)CC1CC1, C7H12O2S

Rotational constants (GHz): 1.501, 0.716, 0.552

22
C7H12O2S
O 1.102 1.489 2.310
C 0.224 0.664 2.276
C -1.066 -0.559 -2.912
C 0.541 -0.968 -0.924
C -0.837 0.480 3.316
S 2.654 -0.906 0.786
H -1.396 1.566 -2.332
H 1.301 -0.969 -1.706
H -1.568 -0.377 -0.773
H -1.817 0.410 2.850
H 1.253 0.862 -0.008
H -2.101 -0.697 -3.185
H -0.804 1.307 4.015
H 3.005 0.119 1.570
H 0.387 -2.004 -0.614
C 1.085 -0.180 0.251
C -0.734 -0.376 -1.461
H -0.653 -0.455 3.844
C -0.646 0.793 -2.400
H 0.342 1.141 -2.666
H -0.359 -1.105 -3.518
O 0.087 -0.235 1.281